**Torsional energies of N=C/C=C/O (calculated, gas phase, the rest relaxed at each angle, atoms numbered as in the SMILES, hydrogens last, ±0.4 kJ/mol)**

N1-C2-C3-C4 angle (degrees): energy (kJ/mol)
0: 15
30: 13
60: 18
90: 28
120: 23
150: 7
180: 0
210: 7
240: 23
270: 28
300: 18
330: 13